Conformers, computed (gas phase, atoms numbered as in the SMILES, hydrogens last, machine-learned potential, ±0.1 kcal/mol)

**COC(=O)[C@H]1CC[C@H]1NS(=O)(=O)[C@H]1C[C@@H]2NC[C@H]2CN1**

{"conformer": "1", "shape": "C1-O2-C3-O4 0°; O2-C3-C5-C6 115°; C7-C8-N9-S10 -169°; C8-N9-S10-O11 168°; N9-S10-C13-C14 167°; S10 on C13 axial; N16 on C15 equatorial; C17 on C18 equatorial; hydrogen bond N20-H···O4 2.24 Å", "energy_above_the_lowest_kcal_per_mol": 0.00}
{"conformer": "2", "shape": "C1-O2-C3-O4 -1°; O2-C3-C5-C6 115°; C7-C8-N9-S10 -173°; C8-N9-S10-O11 8°; N9-S10-C13-C14 174°; S10 on C13 axial; N16 on C15 equatorial; C17 on C18 equatorial; hydrogen bond N9-H···O4 2.18 Å", "energy_above_the_lowest_kcal_per_mol": 0.97}
{"conformer": "3", "shape": "C1-O2-C3-O4 0°; O2-C3-C5-C6 107°; C7-C8-N9-S10 -167°; C8-N9-S10-O11 1°; N9-S10-C13-C14 176°; S10 on C13 axial; N16 on C15 equatorial; C17 on C18 equatorial; hydrogen bond N9-H···O4 2.15 Å", "energy_above_the_lowest_kcal_per_mol": 0.98}
{"conformer": "4", "shape": "C1-O2-C3-O4 0°; O2-C3-C5-C6 100°; C7-C8-N9-S10 -93°; C8-N9-S10-O11 -44°; N9-S10-C13-C14 66°; S10 on C13 axial; N16 on C15 equatorial; C17 on C18 equatorial; hydrogen bond N9-H···O4 2.15 Å", "energy_above_the_lowest_kcal_per_mol": 1.52}
{"conformer": "5", "shape": "C1-O2-C3-O4 1°; O2-C3-C5-C6 98°; C7-C8-N9-S10 -82°; C8-N9-S10-O11 16°; N9-S10-C13-C14 171°; S10 on C13 axial; N16 on C15 equatorial; C17 on C18 equatorial; hydrogen bond N9-H···O4 2.16 Å", "energy_above_the_lowest_kcal_per_mol": 1.55}

**COC(=O)[C@H]1CC[C@H]1NS(=O)(=O)[C@@H]1C[C@H]2NC[C@@H]2CN1**

{"conformer": "1", "shape": "C1-O2-C3-O4 1°; O2-C3-C5-C6 101°; C7-C8-N9-S10 -161°; C8-N9-S10-O11 167°; N9-S10-C13-C14 -169°; hydrogen bond N9-H···O4 2.19 Å", "energy_above_the_lowest_kcal_per_mol": 0.00}
{"conformer": "2", "shape": "C1-O2-C3-O4 -1°; O2-C3-C5-C6 137°; C7-C8-N9-S10 -123°; C8-N9-S10-O11 -155°; N9-S10-C13-C14 -171°; S10 on C13 axial; N16 on C15 equatorial; C17 on C18 equatorial; hydrogen bond N9-H···O4 2.04 Å", "energy_above_the_lowest_kcal_per_mol": 1.28}
{"conformer": "3", "shape": "C1-O2-C3-O4 -1°; O2-C3-C5-C6 6°; C7-C8-N9-S10 -131°; C8-N9-S10-O11 18°; N9-S10-C13-C14 -68°; S10 on C13 axial; N16 on C15 equatorial; C17 on C18 equatorial", "energy_above_the_lowest_kcal_per_mol": 1.73}
{"conformer": "4", "shape": "C1-O2-C3-O4 6°; O2-C3-C5-C6 -50°; C7-C8-N9-S10 -177°; C8-N9-S10-O11 -141°; N9-S10-C13-C14 72°; S10 on C13 axial; N16 on C15 equatorial; C17 on C18 equatorial", "energy_above_the_lowest_kcal_per_mol": 3.73}

**COC(=O)[C@H]1CC[C@H]1SC1CCCCC1**

{"conformer": "1", "shape": "C1-O2-C3-O4 -5°; O2-C3-C5-C6 171°; C7-C8-S9-C10 -179°; C8-S9-C10-C11 -159°; S9 on C10 equatorial", "energy_above_the_lowest_kcal_per_mol": 0.00}
{"conformer": "2", "shape": "C1-O2-C3-O4 5°; O2-C3-C5-C6 -20°; C7-C8-S9-C10 177°; C8-S9-C10-C11 -159°; S9 on C10 equatorial", "energy_above_the_lowest_kcal_per_mol": 0.62}
{"conformer": "3", "shape": "C1-O2-C3-O4 -3°; O2-C3-C5-C6 -175°; C7-C8-S9-C10 -167°; C8-S9-C10-C11 -155°; S9 on C10 equatorial", "energy_above_the_lowest_kcal_per_mol": 1.63}
{"conformer": "4", "shape": "C1-O2-C3-O4 -4°; O2-C3-C5-C6 177°; C7-C8-S9-C10 -79°; C8-S9-C10-C11 -75°; S9 on C10 equatorial", "energy_above_the_lowest_kcal_per_mol": 2.61}
{"conformer": "5", "shape": "C1-O2-C3-O4 4°; O2-C3-C5-C6 -48°; C7-C8-S9-C10 -106°; C8-S9-C10-C11 -173°; S9 on C10 equatorial", "energy_above_the_lowest_kcal_per_mol": 3.16}

**COC(=O)[C@H]1CC[C@]2(Br)[C@@H](N)CC[C@H]2N1**

{"conformer": "1", "shape": "C1-O2-C3-O4 1°; O2-C3-C5-C6 84°; C8-C10-N11-H25 -63°; C3 on C5 equatorial; Br9 on C8 axial; C10 on C8 equatorial; C13 on C14 equatorial", "energy_above_the_lowest_kcal_per_mol": 0.00}
{"conformer": "2", "shape": "C1-O2-C3-O4 1°; O2-C3-C5-C6 82°; C8-C10-N11-H25 68°; C3 on C5 equatorial; Br9 on C8 axial; C10 on C8 equatorial; C13 on C14 equatorial", "energy_above_the_lowest_kcal_per_mol": 0.37}
{"conformer": "3", "shape": "C1-O2-C3-O4 1°; O2-C3-C5-C6 -89°; C8-C10-N11-H25 -63°; C3 on C5 equatorial; Br9 on C8 axial; C10 on C8 equatorial; C13 on C14 equatorial", "energy_above_the_lowest_kcal_per_mol": 0.64}

**COC(=O)[C@H]1CC[C@@]2(Br)[C@H](N)CC[C@@H]2N1**

{"conformer": "1", "shape": "C1-O2-C3-O4 -1°; O2-C3-C5-C6 41°; C8-C10-N11-H25 -67°; C3 on C5 axial; Br9 on C8 axial; C10 on C8 equatorial; C13 on C14 equatorial", "energy_above_the_lowest_kcal_per_mol": 0.00}
{"conformer": "2", "shape": "C1-O2-C3-O4 -1°; O2-C3-C5-C6 45°; C8-C10-N11-H25 -68°; C3 on C5 axial; Br9 on C8 axial; C10 on C8 equatorial; C13 on C14 equatorial", "energy_above_the_lowest_kcal_per_mol": 0.00}
{"conformer": "3", "shape": "C1-O2-C3-O4 -1°; O2-C3-C5-C6 118°; C8-C10-N11-H25 173°; C3 on C5 axial; Br9 on C8 axial; C10 on C8 equatorial; C13 on C14 equatorial", "energy_above_the_lowest_kcal_per_mol": 0.29}
{"conformer": "4", "shape": "C1-O2-C3-O4 1°; O2-C3-C5-C6 -168°; C8-C10-N11-H25 -68°; C3 on C5 axial; Br9 on C8 axial; C10 on C8 equatorial; C13 on C14 equatorial", "energy_above_the_lowest_kcal_per_mol": 0.57}
{"conformer": "5", "shape": "C1-O2-C3-O4 2°; O2-C3-C5-C6 -70°; C8-C10-N11-H25 -56°; C3 on C5 axial; Br9 on C8 axial; C10 on C8 equatorial; C13 on C14 equatorial", "energy_above_the_lowest_kcal_per_mol": 1.46}

**COC(=O)[C@H]1CC[C@@]2(Br)[C@@H](CC[C@H]2N)N1**

{"conformer": "1", "shape": "C1-O2-C3-O4 1°; O2-C3-C5-C6 79°; C12-C13-N14-H30 -52°; C3 on C5 equatorial; Br9 on C8 axial; C13 on C8 equatorial; C11 on C10 equatorial", "energy_above_the_lowest_kcal_per_mol": 0.00}
{"conformer": "2", "shape": "C1-O2-C3-O4 1°; O2-C3-C5-C6 -89°; C12-C13-N14-H30 -169°; C3 on C5 equatorial; Br9 on C8 axial; C13 on C8 equatorial; C11 on C10 equatorial", "energy_above_the_lowest_kcal_per_mol": 0.60}
{"conformer": "3", "shape": "C1-O2-C3-O4 1°; O2-C3-C5-C6 80°; C12-C13-N14-H30 177°; C3 on C5 equatorial; Br9 on C8 axial; C13 on C8 equatorial; C11 on C10 equatorial", "energy_above_the_lowest_kcal_per_mol": 1.15}
{"conformer": "4", "shape": "C1-O2-C3-O4 1°; O2-C3-C5-C6 83°; C12-C13-N14-H30 35°; C3 on C5 equatorial; Br9 on C8 axial; C13 on C8 equatorial; C11 on C10 equatorial", "energy_above_the_lowest_kcal_per_mol": 1.57}